Conformers, calculated (isolated molecules, atoms numbered as in the SMILES, hydrogens last, ±0.4 kJ/mol)

**N#Cc1nc2ccc(Cc3ccccc3)cc2[nH]1**

conformer: shape, energy above the lowest (kJ/mol)
- 1: C7-C8-C9-C10 175°; C8-C9-C10-C11 92°, 0.00
- 2: C7-C8-C9-C10 -58°; C8-C9-C10-C11 120°, 1.51
- 3: C7-C8-C9-C10 -123°; C8-C9-C10-C11 -117°, 2.12
- 4: C7-C8-C9-C10 -121°; C8-C9-C10-C11 -133°, 2.32
- 5: C7-C8-C9-C10 82°; C8-C9-C10-C11 8°, 3.11

**O=C[C@H]1C(=O)OC[C@H]1C(F)(F)F**

- 1: O1-C2-C3-C4 135°; C7-C8-C9-F10 59°, 0.00
- 2: O1-C2-C3-C4 127°; C7-C8-C9-F10 180°, 5.77
- 3: O1-C2-C3-C4 -23°; C7-C8-C9-F10 179°, 13.50

**O=C[C@H]1C(=O)OC[C@@H]1C(F)(F)F**

- 1: O1-C2-C3-C4 -118°; C7-C8-C9-F10 -57°, 0.00
- 2: O1-C2-C3-C4 -120°; C7-C8-C9-F10 -180°, 1.68

**CC(C)(C)C[Si@](C)(CC#Cc1ccccn1)c1nnon1**

- 1: C1-C2-C5-Si6 174°; C2-C5-Si6-C7 179°; C5-Si6-C8-C9 51°; C5-Si6-C17-N18 -54°, 0.00
- 2: C1-C2-C5-Si6 -172°; C2-C5-Si6-C7 -171°; C5-Si6-C8-C9 45°; C5-Si6-C17-N18 -65°, 0.64
- 3: C1-C2-C5-Si6 -75°; C2-C5-Si6-C7 53°; C5-Si6-C8-C9 -36°; C5-Si6-C17-N18 165°, 0.71
- 4: C1-C2-C5-Si6 71°; C2-C5-Si6-C7 -47°; C5-Si6-C8-C9 63°; C5-Si6-C17-N18 -104°, 2.20
- 5: C1-C2-C5-Si6 -169°; C2-C5-Si6-C7 74°; C5-Si6-C8-C9 85°; C5-Si6-C17-N18 174°, 2.84

**CN(C)c1cccnc1N(C)C**

- 1: C1-N2-C4-C5 -120°; N8-C9-N10-C11 -125°, 0.00
- 2: C1-N2-C4-C5 -14°; N8-C9-N10-C11 -4°, 6.01
- 3: C1-N2-C4-C5 -62°; N8-C9-N10-C11 -12°, 20.23

**[C-]#[N+]CCCl**

- 1: N2-C3-C4-Cl5 -180°, 0.00
- 2: N2-C3-C4-Cl5 66°, 3.10